# Conformers of O=C(N[C@@H]1CCOc2conc21)[C@H]1CC[C@@H]([N+](=O)[O-])CNC1 (computed, gas phase, atoms numbered as in the SMILES, hydrogens last, machine-learned potential, ±0.1 kcal/mol)

| conformer | shape | ΔE (kcal/mol) |
| --- | --- | --- |
| 1 | O1-C2-N3-C4 8°; C2-N3-C4-C5 -77°; O1-C2-C13-C14 -71°; C15-C16-N17-O18 21° | 0.00 |
| 2 | O1-C2-N3-C4 10°; C2-N3-C4-C5 -81°; O1-C2-C13-C14 -84°; C15-C16-N17-O18 25° | 0.07 |
| 3 | O1-C2-N3-C4 7°; C2-N3-C4-C5 -79°; O1-C2-C13-C14 165°; C15-C16-N17-O18 27° | 0.56 |
| 4 | O1-C2-N3-C4 10°; C2-N3-C4-C5 -78°; O1-C2-C13-C14 164°; C15-C16-N17-O18 -157° | 1.33 |
| 5 | O1-C2-N3-C4 6°; C2-N3-C4-C5 -75°; O1-C2-C13-C14 -51°; C15-C16-N17-O18 93° | 2.10 |